Reaction energies, computed (isolated molecules, 298.15 K, from a machine-learned potential, ±4 kJ/mol):

reaction	type	reaction enthalpy (kJ/mol)
CC(=O)c1ccc2cc(C(C)=O)oc2c1 + CO -> COC(C)(O)c1ccc2cc(C(C)=O)oc2c1	addition of methanol to the carbonyl group	-31.2
CC(=O)c1ccc2cc(C(C)=O)oc2c1 + CO -> COC(C)(O)c1cc2ccc(C(C)=O)cc2o1	addition of methanol to the carbonyl group	-31.3
CC(=O)c1ccc2cc(C(C)=O)oc2c1 + C#N -> CC(=O)c1cc2ccc(C(C)(O)C#N)cc2o1	addition of hydrogen cyanide to the carbonyl group	-31.8
CC(=O)c1ccc2cc(C(C)=O)oc2c1 + O -> CC(=O)c1ccc2cc(C(C)(O)O)oc2c1	hydration of the carbonyl group	-11.8
CC(=O)c1ccc2cc(C(C)=O)oc2c1 + O -> CC(=O)c1cc2ccc(C(C)(O)O)cc2o1	hydration of the carbonyl group	-13.3
CC(=O)c1ccc2cc(C(C)=O)oc2c1 + ClCl -> CC(=O)c1cc2ccc(C(=O)CCl)cc2o1 + Cl	chlorination of a saturated carbon	-100.2
CC(=O)c1ccc2cc(C(C)=O)oc2c1 + CN -> CN=C(C)c1cc2ccc(C(C)=O)cc2o1 + O	imine formation with methylamine	-6.3
CC(=O)c1ccc2cc(C(C)=O)oc2c1 + C -> CC(=O)c1cc2ccc(C)cc2o1 + CC=O	exchange of groups with methane	42.5